## Calculated reaction enthalpies from bond strengths (gas phase, 298.15 K, bond dissociation enthalpies in kJ/mol, machine-learned potential, ±2 kJ/mol)

CN(C)c1ccc(Cc2ccccc2)o1 + hydrogen ([H][H]) -> dimethylamine (CNC) + 2-benzylfuran (c1ccc(Cc2ccco2)cc1): ΔH -23 kJ/mol
  broken: N-C in CN(C)c1ccc(Cc2ccccc2)o1 435, H-H in hydrogen ([H][H]) 435
  formed: N-H in dimethylamine (CNC) 393, C-H in 2-benzylfuran (c1ccc(Cc2ccco2)cc1) 500

2-dimethylaminofuran (CN(C)c1ccco1) + hydrogen fluoride (F) -> 2-fluorofuran (Fc1ccco1) + dimethylamine (CNC): ΔH 66 kJ/mol
  broken: C-N in 2-dimethylaminofuran (CN(C)c1ccco1) 436, F-H in hydrogen fluoride (F) 570
  formed: C-F in 2-fluorofuran (Fc1ccco1) 547, N-H in dimethylamine (CNC) 393